Distorted molecules: calculated positions (Å) and forces (kcal/mol/Å, ±0.2); atoms in the order of the SMILES, hydrogens last

# C[C@H]1C=CCC[C@H]1C

Energy above the relaxed shape: 38.1 kcal/mol

atom x y z Fx Fy Fz
C1 -1.608 0.137 1.281 87.3 87.9 18.9
C2 -0.857 -0.694 0.324 17.2 -13.0 -57.7
C3 -1.383 -0.467 -1.106 71.6 28.8 2.1
C4 -0.668 0.149 -2.087 -27.1 -18.1 51.1
C5 0.714 0.634 -1.791 7.9 70.5 -101.3
C6 1.175 0.851 -0.419 -145.8 -78.5 46.3
C7 0.688 -0.574 0.286 5.0 106.8 82.6
C8 1.337 -0.569 1.760 -86.4 2.9 -36.8
H9 -1.295 1.263 1.124 -18.7 -43.5 5.7
H10 -1.290 -0.070 2.289 -2.6 -4.9 11.4
H11 -2.618 0.084 1.208 -68.4 -7.6 -8.4
H12 -1.110 -1.704 0.593 2.5 -20.1 -1.2
H13 -2.322 -0.781 -1.334 -61.4 -20.8 -9.6
H14 -1.173 0.292 -3.049 15.6 1.0 5.7
H15 0.804 1.657 -2.329 -3.5 -29.3 10.1
H16 1.374 0.023 -2.426 7.0 -0.9 13.2
H17 2.155 0.895 -0.303 98.1 13.6 9.1
H18 0.599 1.633 0.133 16.8 -7.2 -14.9
H19 1.130 -1.319 -0.249 20.6 -51.6 -36.6
H20 0.888 -1.427 2.245 2.9 -3.0 14.2
H21 2.356 -0.688 1.703 53.9 -2.2 -1.2
H22 1.038 0.358 2.276 7.3 -10.7 -2.7

# CS/C=N/N

Energy above the relaxed shape: 88.0 kcal/mol

atom x y z Fx Fy Fz
C1 0.613 1.714 -0.730 -49.7 31.8 -252.0
S2 -1.067 1.625 -0.327 8.0 -58.4 36.5
C3 -0.898 -0.137 0.362 10.5 29.6 -43.4
N4 0.084 -0.959 0.167 -24.3 35.1 24.8
N5 -0.033 -2.136 0.870 -430.1 186.1 -49.6
H6 0.786 0.867 -1.743 -13.5 43.1 64.7
H7 1.372 1.433 -0.211 96.7 -27.1 97.8
H8 0.857 2.629 -1.525 -15.9 -39.8 64.3
H9 -1.828 -0.421 0.791 -14.6 -8.2 19.2
H10 -0.808 -2.158 1.616 50.2 -3.0 -36.0
H11 0.682 -2.477 0.987 382.9 -189.2 73.8

# CO[C@H]1CN([N+](=O)[O-])CCO1

Energy above the relaxed shape: 15.9 kcal/mol

atom x y z Fx Fy Fz
C1 0.570 2.161 1.395 -79.6 24.4 12.1
O2 0.661 1.335 0.303 37.4 -37.6 -28.0
C3 -0.490 0.965 -0.359 -47.3 76.2 21.0
C4 -0.181 0.149 -1.535 11.9 -29.7 -40.5
N5 0.250 -1.210 -1.155 1.3 37.6 -35.5
N6 1.608 -1.248 -0.883 -58.9 -122.3 105.9
O7 1.929 -2.111 -0.035 -8.0 8.5 -5.8
O8 2.363 -0.620 -1.460 75.7 89.8 -80.8
C9 -0.658 -1.828 -0.240 -22.5 9.4 11.6
C10 -0.938 -0.895 0.930 -25.8 -37.4 26.0
O11 -1.435 0.331 0.478 0.5 11.4 -4.1
H12 -0.088 1.686 2.167 15.0 10.8 -7.5
H13 0.039 3.124 1.086 17.3 -20.3 11.2
H14 1.529 2.358 1.783 24.8 3.6 6.1
H15 -1.020 1.943 -0.655 10.7 -30.6 2.3
H16 -1.062 -0.002 -2.176 4.2 7.7 8.5
H17 0.618 0.586 -2.136 -5.2 0.7 2.8
H18 -0.264 -2.756 0.079 8.3 -19.6 7.8
H19 -1.615 -2.012 -0.778 15.8 4.8 3.3
H20 -1.739 -1.364 1.573 17.5 13.5 -15.0
H21 -0.068 -0.752 1.564 7.0 -1.0 -1.5

# C=C[C@H](NC(C)=O)S/C=C/c1ccc(Cl)cc1

Energy above the relaxed shape: 60.3 kcal/mol

atom x y z Fx Fy Fz
C1 -0.283 -0.629 -4.869 -169.5 37.8 -160.6
C2 0.332 -0.676 -3.841 313.0 -114.7 79.0
C3 0.420 -0.439 -2.466 -40.8 29.6 52.8
N4 -0.834 0.212 -2.202 -21.0 12.4 36.0
C5 -1.792 -0.332 -1.401 -1.0 5.9 0.1
C6 -2.991 0.544 -1.147 -1.5 -0.9 -0.3
O7 -1.681 -1.441 -0.906 1.7 -2.0 0.6
S8 1.832 0.622 -2.017 4.0 -0.1 -7.6
C9 1.759 0.668 -0.275 -3.0 -1.7 -0.5
C10 0.948 -0.022 0.539 -0.1 -0.6 0.4
C11 0.934 0.070 2.002 0.2 0.3 -0.1
C12 0.035 -0.738 2.703 -0.7 -0.6 -0.8
C13 -0.037 -0.708 4.089 0.5 0.4 1.0
C14 0.802 0.146 4.789 -0.4 -0.4 0.3
Cl15 0.726 0.196 6.519 0.0 0.0 -0.6
C16 1.705 0.966 4.121 0.1 0.0 -0.1
C17 1.765 0.925 2.737 -0.1 -0.4 0.1
H18 -0.075 -0.933 -5.884 8.2 -1.5 8.3
H19 -1.250 -0.193 -4.663 -21.7 4.5 -21.1
H20 1.578 -1.261 -4.135 -68.7 33.4 19.9
H21 0.450 -1.338 -1.851 0.4 -3.3 -6.2
H22 -0.944 1.159 -2.519 0.0 0.8 0.7
H23 -3.040 1.403 -1.813 0.0 0.0 -0.2
H24 -2.944 0.897 -0.118 0.3 -0.2 -0.2
H25 -3.890 -0.057 -1.256 -0.2 0.3 0.1
H26 2.490 1.366 0.116 -0.1 -0.1 -1.3
H27 0.229 -0.719 0.127 -0.1 0.2 0.3
H28 -0.619 -1.401 2.149 0.4 0.3 0.2
H29 -0.732 -1.339 4.624 -0.1 0.1 -0.2
H30 2.348 1.626 4.684 0.0 0.0 -0.1
H31 2.471 1.568 2.230 0.2 0.3 0.0

# NC(=O)N1C[C@H]1C=O

Energy above the relaxed shape: 8.8 kcal/mol

atom x y z Fx Fy Fz
N1 1.864 1.181 -0.621 -0.5 1.3 0.4
C2 0.530 1.351 -0.449 1.1 1.4 1.5
O3 -0.003 2.405 -0.191 0.1 -1.3 -0.7
N4 -0.172 0.116 -0.605 -1.8 -6.2 1.8
C5 -1.511 0.099 -0.062 0.2 -2.7 -0.9
C6 -0.414 -0.591 0.671 4.9 34.2 23.4
C7 -0.264 -2.025 0.680 -45.0 -3.3 -158.3
O8 0.046 -2.766 1.505 32.3 -51.7 95.5
H9 2.192 0.347 -1.066 0.4 -1.2 -0.6
H10 2.429 2.009 -0.666 -0.2 -0.2 0.1
H11 -2.217 -0.489 -0.631 0.8 -0.6 0.1
H12 -1.871 1.022 0.367 0.3 -0.2 0.7
H13 -0.050 -0.132 1.580 -0.8 8.8 0.1
H14 -0.530 -2.487 -0.412 8.3 21.7 37.0

# C=CO[C@H](/C=C\C#CC)c1ccccc1

Energy above the relaxed shape: 212.5 kcal/mol

atom x y z Fx Fy Fz
C1 0.274 0.324 -3.443 53.1 131.1 3.4
C2 -0.737 -0.379 -3.079 -80.1 -120.2 14.1
O3 -1.073 -1.110 -1.944 59.3 90.2 63.3
C4 -0.204 -0.440 -0.703 -35.2 -107.1 6.3
C5 1.158 -1.107 -0.815 99.1 91.0 38.2
C6 2.347 -0.132 -0.502 -97.0 -230.0 -50.3
C7 2.222 1.097 -0.153 3.1 178.6 32.5
C8 2.294 2.324 0.039 -34.2 -12.2 -29.8
C9 2.176 3.803 0.051 23.2 -53.4 223.3
C10 -1.060 -0.884 0.646 31.0 23.1 -101.4
C11 -0.869 -0.087 1.829 76.5 -8.9 -179.3
C12 -1.269 -0.578 2.911 -148.2 -141.3 91.9
C13 -2.238 -1.671 3.077 -2.8 -41.7 -103.3
C14 -2.545 -2.342 1.730 21.4 -4.0 76.0
C15 -1.865 -2.013 0.464 93.2 175.1 329.8
H16 0.191 0.764 -4.523 12.6 -19.7 52.5
H17 0.748 1.007 -2.541 -10.2 -43.0 -65.6
H18 -1.419 -0.907 -3.721 -0.9 13.9 -32.4
H19 -0.013 0.613 -0.787 -16.2 12.4 -5.7
H20 1.561 -2.140 -1.003 -33.4 24.2 2.6
H21 3.234 -0.719 -0.482 22.0 4.4 0.0
H22 1.329 4.197 1.123 46.8 -27.9 -82.6
H23 3.140 4.029 0.677 -32.2 9.7 -35.3
H24 2.080 4.389 -0.741 -14.6 44.6 -80.8
H25 -0.015 0.564 1.795 -4.5 18.1 -1.2
H26 -1.113 -0.190 3.772 40.1 69.7 127.2
H27 -2.711 -2.137 4.039 28.6 32.1 -43.7
H28 -3.163 -3.302 1.784 14.0 37.1 -6.2
H29 -2.315 -2.469 -0.138 -114.7 -146.0 -243.6